## Interaction energies of CC#CN(C)C and Cc1ccccc1, C···C (calculated, gas phase, molecules kept rigid in the shapes that they have in contact, zero with the same shapes far apart, machine-learned potential, ±0.004 eV)

distance (Å)  energy (eV)
3.09          -0.087
3.29          -0.154
3.49          -0.169
3.69          -0.160
3.89          -0.141
4.19          -0.109
4.49          -0.081
4.99          -0.048
5.49          -0.028
6.49          -0.011
7.49          -0.005
9.49          -0.001